Proton affinities, calculated (isolated molecules, 298.15 K, from a machine-learned potential, ±0.019 eV)

CCOCF:

{"ion_formed": "CC[OH+]CF", "atom": "O", "proton_affinity_ev": 7.935}

COC1COC(C2CC2)C1:

{"ion_formed": "COC1C[OH+]C(C2CC2)C1", "atom": "O", "proton_affinity_ev": 8.960}
{"ion_formed": "C[OH+]C1COC(C2CC2)C1", "atom": "O", "proton_affinity_ev": 8.733}

C=CC(O)=CC(=O)CC1CCC1:

{"ion_formed": "C=CC(O)=CC(=[OH+])CC1CCC1", "atom": "O", "proton_affinity_ev": 9.203}

N#CCOC(=O)O:

{"ion_formed": "[NH+]#CCOC(=O)O", "atom": "N", "proton_affinity_ev": 7.950}
{"ion_formed": "N#CCOC(O)=[OH+]", "atom": "O", "proton_affinity_ev": 7.837}
{"ion_formed": "N#CC[OH+]C(=O)O", "atom": "O", "proton_affinity_ev": 6.796}
{"ion_formed": "N#CCOC(=O)[OH2+]", "atom": "O", "proton_affinity_ev": 6.732}

CC(C)C=CC=O:

{"ion_formed": "CC(C)C=CC=[OH+]", "atom": "O", "proton_affinity_ev": 8.718}

Nc1nnsn1:

{"ion_formed": "Nc1nsn[nH+]1", "atom": "N", "proton_affinity_ev": 8.765}
{"ion_formed": "Nc1n[nH+]sn1", "atom": "N", "proton_affinity_ev": 8.473}
{"ion_formed": "Nc1nns[nH+]1", "atom": "N", "proton_affinity_ev": 8.464}
{"ion_formed": "[NH3+]c1nnsn1", "atom": "N", "proton_affinity_ev": 8.155}

CC(=O)NN1CCC(C(C)=O)C1:

{"ion_formed": "CC(=O)C1CCN(NC(C)=[OH+])C1", "atom": "O", "proton_affinity_ev": 10.046}
{"ion_formed": "CC(=O)N[NH+]1CCC(C(C)=O)C1", "atom": "N", "proton_affinity_ev": 10.010}
{"ion_formed": "CC(=O)NN1CCC(C(C)=[OH+])C1", "atom": "O", "proton_affinity_ev": 9.633}

Cc1n[nH]cc1Cl:

{"ion_formed": "Cc1[nH+][nH]cc1Cl", "atom": "N", "proton_affinity_ev": 9.222}

CS(=O)(=O)C1=CCCC1[SiH3]:

{"ion_formed": "CS(=O)(=[OH+])C1=CCCC1[SiH3]", "atom": "O", "proton_affinity_ev": 8.626}